# Reaction enthalpies from bond strengths, computed (gas phase, 298.15 K, bond dissociation enthalpies in kJ/mol, ±2 kJ/mol)

N#CCCC(=O)NCOc1ccccc1 + F → N#CCF + CC(=O)NCOc1ccccc1
Broken: C-C in N#CCCC(=O)NCOc1ccccc1 334, F-H in F 570
Formed: C-F in N#CCF 413, C-H in CC(=O)NCOc1ccccc1 412
ΔH = 904 - 825 = 79 kJ/mol

O=C(C[N+](=O)[O-])CC(F)(F)F + N → N[N+](=O)[O-] + CC(=O)CC(F)(F)F
Broken: N-C in O=C(C[N+](=O)[O-])CC(F)(F)F 208, N-H in N 449
Formed: N-N in N[N+](=O)[O-] 215, C-H in CC(=O)CC(F)(F)F 402
ΔH = 657 - 617 = 40 kJ/mol